Reaction energies (computed, gas phase, 298.15 K, from a machine-learned potential, ±0.7 kcal/mol)

reaction	heat of reaction (kcal/mol)	ΔG (kcal/mol)
CC(CCCc1ccccc1)OS(C)(=O)=O + O = CC(O)CCCc1ccccc1 + CS(=O)(=O)O	6.3	4.0
CC(CCCc1ccccc1)OS(C)(=O)=O + N = CC(N)CCCc1ccccc1 + CS(=O)(=O)O	4.7	2.6
CC(CCCc1ccccc1)OS(C)(=O)=O + C = CCCCc1ccccc1 + CCOS(C)(=O)=O	8.2	4.0
CC(CCCc1ccccc1)OS(C)(=O)=O + ClCl = CC(CCCc1ccc(Cl)cc1)OS(C)(=O)=O + Cl	-29.8	-29.1
O=CC1CCCC(Cl)C1 = O=CC1CC=CCC1 + Cl	16.2	5.0
O=CC1CCCC(Cl)C1 + ClCl = O=CC1CCCC(Cl)(Cl)C1 + Cl	-28.8	-28.1
O=CC1CCCC(Cl)C1 + O = O=CC1CCCC(O)C1 + Cl	5.6	6.6
O=CC1CCCC(Cl)C1 + [H][H] = OCC1CCCC(Cl)C1	-17.1	-8.5
C=CCC(C(=O)NCC1CC1)[N+](=O)[O-] + 3 [H][H] = C=CCC(N)C(=O)NCC1CC1 + 2 O	-108.2	-104.2
C=CCC(C(=O)NCC1CC1)[N+](=O)[O-] + C = C=CCC(C)[N+](=O)[O-] + O=CNCC1CC1	5.5	2.8
C=CCC(C(=O)NCC1CC1)[N+](=O)[O-] + ClCl = C=CCC(C(=O)NCC1(Cl)CC1)[N+](=O)[O-] + Cl	-30.3	-28.8
C=CCC(C(=O)NCC1CC1)[N+](=O)[O-] + O = C=CCC(C(=O)O)[N+](=O)[O-] + NCC1CC1	10.7	8.9
FC(F)(F)c1ccc(C=S)cc1 + ClCl = FC(F)(F)c1ccc(C=S)c(Cl)c1 + Cl	-27.0	-26.4
FC(F)(F)c1ccc(C=S)cc1 + C = Cc1ccc(C=S)cc1 + FC(F)F	3.8	1.3
FC(F)(F)c1ccc(C=S)cc1 + O[N+](=O)[O-] = O=[N+]([O-])c1cc(C=S)ccc1C(F)(F)F + O	-20.7	-19.0
FC(F)(F)c1ccc(C=S)cc1 + O[N+](=O)[O-] = O=[N+]([O-])c1cc(C(F)(F)F)ccc1C=S + O	-22.8	-21.3
COCNC(=O)C(N)N + ClCl = NC(N)C(=O)NCOCCl + Cl	-31.7	-30.5
COCNC(=O)C(N)N + C = CC(N)N + COCNC=O	12.3	9.6
COCNC(=O)C(N)N + O = COCN + NC(N)C(=O)O	7.1	5.9
COCNC(=O)C(N)N + C = COCNC(C)=O + NCN	8.1	5.3
CC(C)(C)C(O)C(=O)OCBr + N = CC(C)(C)C(O)C(=O)OCN + Br	-2.6	-2.5
CC(C)(C)C(O)C(=O)OCBr + Cl = CC(C)(C)C(O)C(=O)OCCl + Br	1.6	1.4
CC(C)(C)C(O)C(=O)OCBr + C = CC(C)(C)C + O=C(CO)OCBr	5.5	3.7
CC(C)(C)C(O)C(=O)OCBr + C = CC(=O)OCBr + CC(C)(C)CO	6.5	2.4
CC(=O)NC(C)COC(C)=O + O = CC(=O)O + CC(=O)OCC(C)N	6.3	4.4
CC(=O)NC(C)COC(C)=O + C = CCNC(C)=O + CCOC(C)=O	6.6	3.2
CC(=O)NC(C)COC(C)=O + ClCl = CC(=O)NC(C)C(Cl)OC(C)=O + Cl	-30.0	-28.7
CC(=O)NC(C)COC(C)=O + O = CC(=O)NC(C)CO + CC(=O)O	4.0	2.7
COC(Nc1ccncc1)C(=O)O + O[N+](=O)[O-] = COC(Nc1ccncc1[N+](=O)[O-])C(=O)O + O	-28.6	-26.8
COC(Nc1ccncc1)C(=O)O + CN = CNC(=O)C(Nc1ccncc1)OC + O	-11.7	-11.2
COC(Nc1ccncc1)C(=O)O + C = COC(C)Nc1ccncc1 + O=CO	5.7	3.0
COC(Nc1ccncc1)C(=O)O + O[N+](=O)[O-] = COC(Nc1ccnc([N+](=O)[O-])c1)C(=O)O + O	-28.2	-27.1
c1nn[nH]c1C1CO1 + ClCl = Clc1nn[nH]c1C1CO1 + Cl	-26.4	-26.0
c1nn[nH]c1C1CO1 + O = OCC(O)c1cnn[nH]1	-24.0	-13.0
c1nn[nH]c1C1CO1 + ClCl = ClC1OC1c1cnn[nH]1 + Cl	-29.7	-29.0
c1nn[nH]c1C1CO1 + O[N+](=O)[O-] = O=[N+]([O-])c1nn[nH]c1C1CO1 + O	-25.5	-24.0
CC1CCC(N(C)C)CC1 + ClCl = CN(C)C1CCC(CCl)CC1 + Cl	-29.0	-28.2
CC1CCC(N(C)C)CC1 + ClCl = CC1CCC(N(C)CCl)CC1 + Cl	-35.6	-35.0
C=C=CCC(F)F + BrBr = C=C(Br)C(Br)CC(F)F	-37.5	-25.6
C=C=CCC(F)F + ClCl = C=C=CCC(F)(F)Cl + Cl	-29.9	-29.0
C=C=CCC(F)F + Cl = C=CC(Cl)CC(F)F	-24.9	-13.9
C=C=CCC(F)F + C=CC=C = FC(F)CC=C1CC=CCC1	-51.0	-36.1
C=CCC(C)C(F)(F)F + Br = CC(CCCBr)C(F)(F)F	-16.2	-4.6
C=CCC(C)C(F)(F)F + ClCl = C=CC(Cl)C(C)C(F)(F)F + Cl	-26.8	-25.6
C=CCC(C)C(F)(F)F + O = CC(O)CC(C)C(F)(F)F	-12.6	-1.0
C=CCC(C)C(F)(F)F + ClCl = C=CCC(C)(Cl)C(F)(F)F + Cl	-27.5	-26.2